# Calculated isomers (isolated molecules, 298.15 K)

## C16H23N4O2P (±1.4 kJ/mol)

isomer,ΔH relative to the lowest isomer listed (kJ/mol)
C[P@@](C/C=N/O)C1(/C=C/c2ccnc(C(N)=O)c2)CCNCC1,0
C[P@@](C/C=N\O)C1(/C=C/c2ccnc(C(N)=O)c2)CCNCC1,13
C[P@@](C/C=N\O)C1(/C=C\c2ccnc(C(N)=O)c2)CCNCC1,18
C[P@@](C/C=N/O)C1(/C=C\c2ccnc(C(N)=O)c2)CCNCC1,31

## C5H9N5O (±0.9 kJ/mol)

isomer,ΔH relative to the lowest isomer listed (kJ/mol)
CCO/N=C/n1cnnc1N,0
CCO/N=C\n1cnnc1N,4

## C10H20N2O2S4 (±1.2 kJ/mol)

isomer,ΔH relative to the lowest isomer listed (kJ/mol)
N[C@@H]1CCSC[C@@H]2CSC[C@@H](CS(N)(=O)=O)[C@@H]2S1,0
N[C@@H]1CCSC[C@@H]2CSC[C@H](CS(N)(=O)=O)[C@@H]2S1,5
N[C@@H]1CCSC[C@@H]2CSC[C@H](CS(N)(=O)=O)[C@H]2S1,6
N[C@@H]1CCSC[C@@H]2CSC[C@@H](CS(N)(=O)=O)[C@H]2S1,25

## C9H19N (±0.8 kJ/mol)

isomer,ΔH relative to the lowest isomer listed (kJ/mol)
C/N=C(\CC(C)C)C(C)C,0
C/N=C(/CC(C)C)C(C)C,6

## C4H6O (±0.6 kJ/mol)

isomer,ΔH relative to the lowest isomer listed (kJ/mol)
C=C/C=C/O,0
C=C/C=C\O,2

## C7H18Si2 (±1.7 kJ/mol)

isomer,ΔH relative to the lowest isomer listed (kJ/mol)
C=CC[SiH2]C[Si](C)(C)C,0
C[Si](C)(C)[SiH2]CC1CC1,91

## C14H19NOS (±1.1 kJ/mol)

isomer,ΔH relative to the lowest isomer listed (kJ/mol)
c1ccc(O[C@@H]2C[C@H]3CCSC[C@@H]3CN2)cc1,0
c1ccc(O[C@@H]2C[C@H]3CCSC[C@H]3CN2)cc1,9
c1ccc(O[C@@H]2C[C@@H]3CCSC[C@H]3CN2)cc1,23
c1ccc(O[C@@H]2C[C@@H]3CCSC[C@@H]3CN2)cc1,32

## C16H28N2O2S2Si (±4 kJ/mol)

isomer,ΔH relative to the lowest isomer listed (kJ/mol)
C[Si](C)(C)c1ccc(S(C)(=O)=O)c(CNC[C@@H]2CCCN2)c1S,0
CCO[C@@H]1CC[C@]2(Oc3cnns3)CCSC[C@@H]2[C@@H]1[Si](C)(C)C,61